# Conformers, calculated (isolated molecules, atoms numbered as in the SMILES, hydrogens last, from a machine-learned potential, ±0.4 kJ/mol)

## OCC/C=C/[C@@H](O)C1CCC1

conformer: shape, ΔE (kJ/mol)
- 1: H12-O1-C2-C3 -177°; O1-C2-C3-C4 63°; C2-C3-C4-C5 123°; C4-C5-C6-O7 120°; C5-C6-O7-H20 -52°, 0.00
- 2: H12-O1-C2-C3 -46°; O1-C2-C3-C4 64°; C2-C3-C4-C5 -109°; C4-C5-C6-O7 -12°; C5-C6-O7-H20 -60°, 0.26
- 3: H12-O1-C2-C3 -58°; O1-C2-C3-C4 -59°; C2-C3-C4-C5 121°; C4-C5-C6-O7 119°; C5-C6-O7-H20 -53°, 0.82
- 4: H12-O1-C2-C3 177°; O1-C2-C3-C4 -63°; C2-C3-C4-C5 -118°; C4-C5-C6-O7 122°; C5-C6-O7-H20 -53°, 1.13
- 5: H12-O1-C2-C3 -59°; O1-C2-C3-C4 -60°; C2-C3-C4-C5 120°; C4-C5-C6-O7 115°; C5-C6-O7-H20 -51°, 1.17

## OCC/C=C\[C@@H](O)C1CCC1

- 1: H12-O1-C2-C3 -58°; O1-C2-C3-C4 74°; C2-C3-C4-C5 -85°; C4-C5-C6-O7 101°; C5-C6-O7-H20 178°; hydrogen bond O1-H···O7 2.05 Å, 0.00
- 2: H12-O1-C2-C3 -69°; O1-C2-C3-C4 58°; C2-C3-C4-C5 -91°; C4-C5-C6-O7 6°; C5-C6-O7-H20 57°; hydrogen bond O7-H···O1 1.98 Å, 0.17
- 3: H12-O1-C2-C3 55°; O1-C2-C3-C4 -65°; C2-C3-C4-C5 107°; C4-C5-C6-O7 113°; C5-C6-O7-H20 -53°, 0.88
- 4: H12-O1-C2-C3 178°; O1-C2-C3-C4 -67°; C2-C3-C4-C5 101°; C4-C5-C6-O7 -20°; C5-C6-O7-H20 -42°; hydrogen bond O7-H···O1 1.92 Å, 3.98
- 5: H12-O1-C2-C3 -20°; O1-C2-C3-C4 -60°; C2-C3-C4-C5 105°; C4-C5-C6-O7 -41°; C5-C6-O7-H20 179°; hydrogen bond O1-H···O7 1.94 Å, 5.68

## C=C[C@@H](OC/C=C/OC)c1ccccc1

- 1: C1-C2-C3-O4 -1°; C2-C3-O4-C5 -174°; C3-O4-C5-C6 65°; O4-C5-C6-C7 -118°; C6-C7-O8-C9 0°, 0.00
- 2: C1-C2-C3-O4 125°; C2-C3-O4-C5 -175°; C3-O4-C5-C6 65°; O4-C5-C6-C7 -117°; C6-C7-O8-C9 -1°, 2.02
- 3: C1-C2-C3-O4 122°; C2-C3-O4-C5 -69°; C3-O4-C5-C6 -68°; O4-C5-C6-C7 119°; C6-C7-O8-C9 1°, 2.46
- 4: C1-C2-C3-O4 2°; C2-C3-O4-C5 -151°; C3-O4-C5-C6 -62°; O4-C5-C6-C7 115°; C6-C7-O8-C9 3°, 2.72
- 5: C1-C2-C3-O4 126°; C2-C3-O4-C5 -167°; C3-O4-C5-C6 -177°; O4-C5-C6-C7 114°; C6-C7-O8-C9 1°, 5.70